Isomers, calculated (gas phase, 298.15 K, from a machine-learned potential, ±1 kJ/mol)

C10H8O2S

isomer: enthalpy above the lowest of these (kJ/mol)
C=C/C=C(/C(=O)C=O)c1cccs1: 0.0
C=C/C=C(\C(=O)C=O)c1cccs1: 5.6

C8H16O4S

COCC[C@H](C)OC(=O)C[S@@](C)=O: 1.5
COCC[C@H](C)OC(=O)C[S@](C)=O: 0.0

C8H18NP

CN(C)[C@@H]1C[C@@H](P(C)C)C1: 138.5
CP(C)[C@H]1CCC[C@@H](N)C1: 0.0